## Electron affinities of radicals (calculated, gas phase, 298.15 K, machine-learned potential, ±0.5 kcal/mol)

radical: anion | electron affinity (kcal/mol)
[O]B(O)n1cccn1: [O-]B(O)n1cccn1 | 87.0
CC(=O)C=C([O])C(C)C: CC(=O)C=C([O-])C(C)C | 66.1
COC([O])C(O)CCF: COC([O-])C(O)CCF | 70.5
COC(O)C([O])CCF: COC(O)C([O-])CCF | 67.3
CCc1ccc([S])[nH]1: CCc1ccc([S-])[nH]1 | 42.1
CCC1=CC=C(S)[N]1: CCc1ccc(S)[n-]1 | 48.2
[CH2]C(=O)C(=O)CN: [CH2-]C(=O)C(=O)CN | 56.0
CC(=O)C(=O)[CH]N: CC(=O)C(=O)[CH-]N | 35.7
CC(=O)C(=O)C[NH]: CC(=O)C(=O)C[NH-] | 42.5
CC(=O)C=C([O])C(=O)O: CC(=O)C=C([O-])C(=O)O | 84.4
CC(=O)C=C(O)C([O])=O: CC(=O)C=C(O)C(=O)[O-] | 99.9
[O]CPCC(F)(F)F: [O-]CPCC(F)(F)F | 56.2